Proton affinities of CC(C)c1ccc2ccc(O)cc2n1 (computed, gas phase, 298.15 K, machine-learned potential, ±0.03 eV):

ion formed	atom	proton affinity (eV)
CC(C)c1ccc2ccc(O)cc2[nH+]1	N	10.163
CC(C)c1ccc2ccc([OH2+])cc2n1	O	7.794